Geometry and vibrations (calculated, gas phase, Å, at the energy minimum)

C#CCCCCl, C5H7Cl:

13
C5H7Cl
C 0.160 -2.396 -0.941
C -0.375 -1.329 -0.777
C -0.978 -0.014 -0.563
C 0.065 1.044 -0.197
C 0.811 0.733 1.082
Cl -0.285 0.761 2.498
H 0.614 -3.344 -1.091
H -1.501 0.291 -1.469
H -1.722 -0.085 0.230
H -0.425 2.013 -0.105
H 0.801 1.116 -1.000
H 1.251 -0.260 1.053
H 1.583 1.469 1.280

Vibrational wavenumbers, cm⁻¹: 52, 146, 180, 288, 337, 410, 545, 643, 655, 688, 789, 869, 919, 1015, 1040, 1105, 1180, 1206, 1301, 1328, 1372, 1394, 1480, 1485, 1493, 2175, 3046, 3058, 3092, 3100, 3106, 3158, 3464
Zero-point energy: 276 kJ/mol
Entropy at 298.15 K (vibrations below 60 cm^-1 counted as 60): 348.4 J/(mol K)
Rotational constants (GHz): 5.259, 1.519, 1.391

C#CCCCOC(F)(F)F, C6H7F3O:

17
C6H7F3O
C -2.224 0.495 -2.070
C -1.440 -0.324 -1.660
C -0.454 -1.275 -1.150
C 0.901 -0.612 -0.894
C 0.838 0.466 0.160
O 0.472 -0.181 1.396
C 0.340 0.633 2.446
F -0.002 -0.092 3.497
F 1.475 1.283 2.739
F -0.596 1.571 2.261
H -2.928 1.202 -2.431
H -0.332 -2.086 -1.867
H -0.826 -1.716 -0.225
H 1.266 -0.157 -1.815
H 1.623 -1.369 -0.587
H 1.805 0.949 0.286
H 0.083 1.211 -0.088

Vibrational wavenumbers, cm⁻¹: 21, 35, 95, 146, 164, 215, 288, 337, 421, 440, 443, 546, 607, 626, 646, 658, 690, 782, 872, 879, 946, 1005, 1083, 1093, 1127, 1191, 1219, 1254, 1272, 1314, 1325, 1368, 1399, 1447, 1482, 1488, 1528, 2176, 3058, 3061, 3068, 3102, 3113, 3128, 3464
Zero-point energy: 327 kJ/mol
Entropy at 298.15 K (vibrations below 60 cm^-1 counted as 60): 417.0 J/(mol K)
Rotational constants (GHz): 2.441, 0.694, 0.638